## Calculated conformers (gas phase, atoms numbered as in the SMILES, hydrogens last, machine-learned potential, ±0.1 kcal/mol)

### O=S(=O)(Nc1cncnc1)[C@@H]1OCCS1

{"conformer": "1", "shape": "O1-S2-N4-C5 -177°; S2-N4-C5-C6 116°; O1-S2-C11-O12 52°", "energy_above_the_lowest_kcal_per_mol": 0.00}
{"conformer": "2", "shape": "O1-S2-N4-C5 -177°; S2-N4-C5-C6 -122°; O1-S2-C11-O12 -170°", "energy_above_the_lowest_kcal_per_mol": 0.89}
{"conformer": "3", "shape": "O1-S2-N4-C5 177°; S2-N4-C5-C6 61°; O1-S2-C11-O12 57°", "energy_above_the_lowest_kcal_per_mol": 1.17}
{"conformer": "4", "shape": "O1-S2-N4-C5 -8°; S2-N4-C5-C6 -52°; O1-S2-C11-O12 47°", "energy_above_the_lowest_kcal_per_mol": 1.17}
{"conformer": "5", "shape": "O1-S2-N4-C5 12°; S2-N4-C5-C6 -145°; O1-S2-C11-O12 -58°", "energy_above_the_lowest_kcal_per_mol": 1.81}

### O=S(=O)(Nc1cncnc1F)c1ccccc1

{"conformer": "1", "shape": "O1-S2-N4-C5 56°; S2-N4-C5-C6 -62°; O1-S2-C12-C13 160°", "energy_above_the_lowest_kcal_per_mol": 0.00}
{"conformer": "2", "shape": "O1-S2-N4-C5 -55°; S2-N4-C5-C6 66°; O1-S2-C12-C13 24°", "energy_above_the_lowest_kcal_per_mol": 0.00}
{"conformer": "3", "shape": "O1-S2-N4-C5 160°; S2-N4-C5-C6 79°; O1-S2-C12-C13 36°", "energy_above_the_lowest_kcal_per_mol": 2.91}
{"conformer": "4", "shape": "O1-S2-N4-C5 -177°; S2-N4-C5-C6 94°; O1-S2-C12-C13 26°", "energy_above_the_lowest_kcal_per_mol": 3.41}
{"conformer": "5", "shape": "O1-S2-N4-C5 138°; S2-N4-C5-C6 -117°; O1-S2-C12-C13 37°", "energy_above_the_lowest_kcal_per_mol": 3.57}

### O=S(=O)(Nc1cnco1)c1cccc(O)c1

{"conformer": "1", "shape": "O1-S2-N4-C5 -170°; S2-N4-C5-C6 -71°; O1-S2-C10-C11 22°; C13-C14-O15-H23 179°", "energy_above_the_lowest_kcal_per_mol": 0.00}
{"conformer": "2", "shape": "O1-S2-N4-C5 -171°; S2-N4-C5-C6 -72°; O1-S2-C10-C11 -163°; C13-C14-O15-H23 178°", "energy_above_the_lowest_kcal_per_mol": 0.39}
{"conformer": "3", "shape": "O1-S2-N4-C5 -58°; S2-N4-C5-C6 72°; O1-S2-C10-C11 24°; C13-C14-O15-H23 -1°", "energy_above_the_lowest_kcal_per_mol": 0.75}
{"conformer": "4", "shape": "O1-S2-N4-C5 -173°; S2-N4-C5-C6 -72°; O1-S2-C10-C11 20°; C13-C14-O15-H23 -1°", "energy_above_the_lowest_kcal_per_mol": 0.88}
{"conformer": "5", "shape": "O1-S2-N4-C5 179°; S2-N4-C5-C6 86°; O1-S2-C10-C11 24°; C13-C14-O15-H23 -1°", "energy_above_the_lowest_kcal_per_mol": 1.93}